Calculated electron affinities of radicals (gas phase, 298.15 K, from a machine-learned potential, ±0.5 kcal/mol)

{"radical": "[CH2]C(=O)c1ccc(F)cc1SC", "anion": "[CH2-]C(=O)c1ccc(F)cc1SC", "electron_affinity_kcal_per_mol": 52.3}
{"radical": "CSc1cc([S])ccc1C(C)C", "anion": "CSc1cc([S-])ccc1C(C)C", "electron_affinity_kcal_per_mol": 57.0}
{"radical": "CSc1cc(Cl)ccc1[S]", "anion": "CSc1cc(Cl)ccc1[S-]", "electron_affinity_kcal_per_mol": 64.3}
{"radical": "CSc1ccc(-c2ccccc2)cc1C([O])=O", "anion": "CSc1ccc(-c2ccccc2)cc1C(=O)[O-]", "electron_affinity_kcal_per_mol": 77.8}